Computed conformers (gas phase, atoms numbered as in the SMILES, hydrogens last, machine-learned potential, ±0.4 kJ/mol):

**CCOC(=O)[C@H]1CCSC1**

| conformer | shape | energy above the lowest (kJ/mol) |
| --- | --- | --- |
| 1 | C1-C2-O3-C4 -83°; C2-O3-C4-O5 -4°; O3-C4-C6-C7 -172° | 0.0 |
| 2 | C1-C2-O3-C4 -179°; C2-O3-C4-O5 -1°; O3-C4-C6-C7 -169° | 0.3 |
| 3 | C1-C2-O3-C4 -177°; C2-O3-C4-O5 0°; O3-C4-C6-C7 173° | 2.8 |
| 4 | C1-C2-O3-C4 82°; C2-O3-C4-O5 2°; O3-C4-C6-C7 26° | 3.6 |

**CCOC(=O)[C@H]1CN[C@](N)(S(=O)(=O)Nc2nnno2)[C@@H]1[Si](C)(C)C**

| conformer | shape | energy above the lowest (kJ/mol) |
| --- | --- | --- |
| 1 | C1-C2-O3-C4 -83°; C2-O3-C4-O5 0°; O3-C4-C6-C7 97°; N8-C9-N10-H34 168°; N8-C9-S11-O12 -64°; hydrogen bond N10-H···N16 2.10 Å | 0.0 |
| 2 | C1-C2-O3-C4 -179°; C2-O3-C4-O5 -1°; O3-C4-C6-C7 117°; N8-C9-N10-H34 -59°; N8-C9-S11-O12 172° | 2.4 |
| 3 | C1-C2-O3-C4 81°; C2-O3-C4-O5 1°; O3-C4-C6-C7 100°; N8-C9-N10-H34 66°; N8-C9-S11-O12 164° | 3.4 |
| 4 | C1-C2-O3-C4 81°; C2-O3-C4-O5 3°; O3-C4-C6-C7 87°; N8-C9-N10-H34 -51°; N8-C9-S11-O12 -55°; hydrogen bond N8-H···N16 2.26 Å | 7.5 |
| 5 | C1-C2-O3-C4 179°; C2-O3-C4-O5 0°; O3-C4-C6-C7 101°; N8-C9-N10-H34 64°; N8-C9-S11-O12 163° | 9.9 |

**CCOC(=O)[C@H]1CNCc2nc(N(C)CO)c(OC)nc21**

| conformer | shape | energy above the lowest (kJ/mol) |
| --- | --- | --- |
| 1 | C1-C2-O3-C4 -83°; C2-O3-C4-O5 -1°; O3-C4-C6-C7 -75°; N11-C12-N13-C14 -130°; C12-N13-C15-O16 -71°; hydrogen bond O16-H···N11 2.19 Å | 0.0 |
| 2 | C1-C2-O3-C4 84°; C2-O3-C4-O5 -1°; O3-C4-C6-C7 136°; N11-C12-N13-C14 -10°; C12-N13-C15-O16 110° | 2.6 |
| 3 | C1-C2-O3-C4 180°; C2-O3-C4-O5 -2°; O3-C4-C6-C7 120°; N11-C12-N13-C14 138°; C12-N13-C15-O16 72°; hydrogen bond O16-H···N11 2.24 Å | 4.4 |
| 4 | C1-C2-O3-C4 83°; C2-O3-C4-O5 1°; O3-C4-C6-C7 112°; N11-C12-N13-C14 -137°; C12-N13-C15-O16 -72°; hydrogen bond O16-H···N11 2.23 Å | 4.7 |
| 5 | C1-C2-O3-C4 -179°; C2-O3-C4-O5 -3°; O3-C4-C6-C7 129°; N11-C12-N13-C14 10°; C12-N13-C15-O16 -110° | 7.4 |